Electron affinities of radicals, computed (isolated molecules, 298.15 K, ±2 kJ/mol)

radical	anion	electron affinity (kJ/mol)
[CH2]C(=O)CN(C)C=O	[CH2-]C(=O)CN(C)C=O	224
CC(=O)[CH]N(C)C=O	CC(=O)[CH-]N(C)C=O	191
[CH2]C(=O)CN(C=O)CNC(C)=O	[CH2-]C(=O)CN(C=O)CNC(C)=O	266
CC(=O)[CH]N(C=O)CNC(C)=O	CC(=O)[CH-]N(C=O)CNC(C)=O	248
CC(=O)CN(C=O)C[N]C(C)=O	CC(=O)CN(C=O)C[N-]C(C)=O	324
[CH2]C(=O)NCN(C=O)CC(C)=O	[CH2-]C(=O)NCN(C=O)CC(C)=O	203
[CH2]C(=O)CN(C=O)CS(C)=O	[CH2-]C(=O)CN(C=O)CS(C)=O	255
CC(=O)[CH]N(C=O)CS(C)=O	CC(=O)[CH-]N(C=O)CS(C)=O	221
CC(=O)CN([CH]S(C)=O)C=O	CC(=O)CN(C=O)[CH-]S(C)=O	210
[CH2]S(=O)CN(C=O)CC(C)=O	[CH2-]S(=O)CN(C=O)CC(C)=O	219
[CH2]C(=O)NCN(C=O)CC(C)(C)C	[CH2-]C(=O)NCN(C=O)CC(C)(C)C	188
CC(=O)[N]CN(C=O)CC(C)(C)C	CC(=O)[N-]CN(C=O)CC(C)(C)C	317
[CH2]C(=O)NCN(C=O)CCC#N	[CH2-]C(=O)NCN(C=O)CCC#N	219
CC(=O)[N]CN(C=O)CCC#N	CC(=O)[N-]CN(C=O)CCC#N	346
CC(=O)NCN(C=O)C[CH]C#N	CC(=O)NCN(C=O)C[CH-]C#N	230
[CH2]C(=O)NCN(C=O)CCN	[CH2-]C(=O)NCN(C=O)CCN	202
CC(=O)[N]CN(C=O)CCN	CC(=O)[N-]CN(C=O)CCN	317